Enthalpies of isomers of C7H13NO3, computed (gas phase, 298.15 K, ±0.2 kcal/mol)

isomer: relative enthalpy (kcal/mol)
CO/C(CCC(C)=O)=N/CO: 0.0
CO/C(CCC(C)=O)=N\CO: 2.1